Calculated positions (Å) and forces (eV/Å, ±0.009), a distorted molecule. Atoms in the order of the SMILES, hydrogens last

Cc1ccc(CN(C)/C=C/F)cc1

Energy above the relaxed shape: 9.07 eV

atom x y z Fx Fy Fz
C1 4.03 1.31 1.62 -11.35 4.68 6.25
C2 2.58 0.99 0.89 9.16 -7.16 9.22
C3 2.23 1.68 -0.05 -2.55 7.13 -6.75
C4 1.15 1.36 -0.76 -4.37 -5.69 -0.56
C5 0.49 0.04 -0.53 1.76 4.93 -1.39
C6 -0.73 -0.26 -1.45 1.46 -5.43 7.91
N7 -1.80 -0.82 -0.51 -0.59 -3.74 -1.56
C8 -2.39 -0.02 0.42 -1.27 5.39 2.49
C9 -2.83 -1.64 -1.07 22.42 0.04 -5.23
C10 -3.95 -1.84 -1.05 -17.49 5.00 6.65
F11 -4.78 -2.57 -1.56 -3.34 -5.94 -4.46
C12 1.10 -0.75 0.46 -6.02 -1.80 -3.77
C13 2.16 -0.34 1.09 1.96 0.58 3.44
H14 4.08 2.46 1.80 0.06 -1.97 -0.31
H15 3.91 0.83 2.65 0.48 0.79 -1.23
H16 4.80 1.01 1.23 8.14 -3.52 -4.90
H17 2.57 2.63 -0.34 1.18 0.89 0.42
H18 0.73 2.04 -1.42 -0.76 1.12 -1.51
H19 -0.41 -1.09 -1.97 0.03 -1.20 -2.21
H20 -1.05 0.57 -1.79 -2.07 5.66 -3.65
H21 -1.61 0.64 0.91 -0.80 -0.81 -0.19
H22 -3.09 -0.42 1.23 1.38 -0.31 -1.31
H23 -3.04 0.74 -0.13 0.22 -0.32 0.76
H24 -2.09 -2.40 -2.00 -2.59 1.67 2.50
H25 -4.82 -1.13 -0.40 3.26 -0.85 -0.71
H26 0.42 -1.62 0.58 1.29 -0.31 0.71
H27 2.48 -1.03 1.91 0.41 1.16 -0.63